## Computed isomers (gas phase, 298.15 K)

### C7H14BN3O4S (±0.3 kcal/mol)

| isomer | enthalpy above the lowest of these (kcal/mol) |
| --- | --- |
| NC[C@@]12CC[C@]1([N+](=O)[O-])S[C@@H](N)[C@H]2B(O)O | 0.0 |
| NC[C@@]12CC[C@]1([N+](=O)[O-])S[C@@H](N)[C@@H]2B(O)O | 6.9 |
| NC[C@@]12CC[C@@]1([N+](=O)[O-])S[C@H](N)[C@@H]2B(O)O | 29.0 |
| NC[C@@]12CC[C@@]1([N+](=O)[O-])S[C@H](N)[C@H]2B(O)O | 32.9 |

### C9H12BFO (±0.5 kcal/mol)

| isomer | enthalpy above the lowest of these (kcal/mol) |
| --- | --- |
| OCCCBc1ccc(F)cc1 | 0.0 |
| COc1ccc(BCCF)cc1 | 4.5 |
| COCBCc1ccc(F)cc1 | 12.5 |

### C16H22S2 (±0.3 kcal/mol)

| isomer | enthalpy above the lowest of these (kcal/mol) |
| --- | --- |
| C(=C/[C@H]1CC[C@H]2[C@@H]3SCCC[C@]123)/[C@@H]1S[C@H]2CC[C@@H]12 | 0.0 |
| C(=C/[C@@H]1CC[C@H]2[C@H]3SCCC[C@@]132)/[C@@H]1S[C@H]2CC[C@@H]12 | 24.9 |

### C15H27N3O3 (±0.3 kcal/mol)

| isomer | enthalpy above the lowest of these (kcal/mol) |
| --- | --- |
| CO[C@@H]1C[C@@H](NC(=O)N[C@@]23CCOC[C@@H]2C3)CNC[C@@H]1C | 0.0 |
| CO[C@@H]1C[C@@H](NC(=O)N[C@@]23CCOC[C@@H]2C3)CNC[C@H]1C | 2.2 |

### C14H21N3 (±0.7 kcal/mol)

| isomer | enthalpy above the lowest of these (kcal/mol) |
| --- | --- |
| Cc1ncnc(CC[C@@H]2CC[C@H]3CCC[C@H]32)n1 | 0.0 |
| CC(C)(C)[C@@H]1CNc2cc3c(nc2C1)NCC3 | 4.7 |
| CN(c1ccncc1)[C@@]12CCCC[C@@H]1CCN2 | 22.6 |
| CC(C)c1ccc(/C=N/[C@@H]2CN[C@H](C)C2)nc1 | 22.9 |
| c1cc2c(cc1N[C@@H]1CCCCNC1)CCN2 | 23.8 |
| C[C@@H](c1ccncn1)[C@@H]1CCC[C@@H]2CC[C@@H]2N1 | 32.2 |
| C=C[C@@]12CCC[C@@H]1NC[C@H]2CCn1ccnc1 | 33.5 |
| c1cc(CN[C@@H]2CC[C@@H]3CCCC[C@H]32)cnn1 | 37.5 |
| c1nnnc2c1CC[C@@H]1CCCCC[C@H]1CC2 | 50.1 |

### C8H11FS (±0.2 kcal/mol)

| isomer | enthalpy above the lowest of these (kcal/mol) |
| --- | --- |
| CS[C@H]1C=C[C@H](CF)C=C1 | 0.0 |
| CS[C@H]1C=C[C@@H](CF)C=C1 | 0.0 |

### C9H16N4O3S (±0.7 kcal/mol)

| isomer | enthalpy above the lowest of these (kcal/mol) |
| --- | --- |
| NS(=O)(=O)[C@@H]1CC[C@@H](NCc2cocn2)NC1 | 0.0 |
| NC(=O)N1C[C@@]1(S)C(=O)N(CCO)[C@@H]1CCN1 | 16.0 |
| NS(=O)(=O)[C@@H]1CCCC[C@H]1CNc1cnno1 | 18.6 |
| OCC[C@@H]1CC[C@@H](S)N[C@H](Oc2nnon2)C1 | 58.5 |

### C7H17NO (±0.4 kcal/mol)

| isomer | enthalpy above the lowest of these (kcal/mol) |
| --- | --- |
| CC(C)(C)C[C@@H](N)CO | 0.0 |
| CC(C)C[C@@H](O)CCN | 0.1 |
| NCCCCCCCO | 7.8 |
| CCC[C@@H](O)CN(C)C | 10.8 |
| COCCCCCCN | 16.5 |
| CN(C)CCCCCO | 16.5 |